## Calculated conformers of O=C(O)c1c[nH]c(Br)n1 (gas phase, atoms numbered as in the SMILES, hydrogens last, machine-learned potential, ±0.1 kcal/mol)

conformer	shape	energy above the lowest (kcal/mol)
1	O1-C2-O3-H10 180°; O1-C2-C4-C5 0°; hydrogen bond O3-H···N9 2.11 Å	0.00
2	O1-C2-O3-H10 0°; O1-C2-C4-C5 0°	1.54
3	O1-C2-O3-H10 0°; O1-C2-C4-C5 -179°	2.26